Calculated enthalpies of isomers of C8H13F3S (isolated molecules, 298.15 K, ±0.9 kJ/mol)

isomer	ΔH relative to the lowest isomer listed (kJ/mol)
CS[C@H]1CCC[C@@H](C(F)(F)F)C1	0
CS[C@H]1CCC[C@H](C(F)(F)F)C1	0